Computed reaction enthalpies from bond strengths (gas phase, 298.15 K, bond dissociation enthalpies in kcal/mol, ±0.5 kcal/mol)

C#Cc1nc(P(C)CCCO)n[nH]1 + N -> C#Cc1nc(P(C)CN)n[nH]1 + CCO: ΔH 12.8 kcal/mol
  broken: C-C in C#Cc1nc(P(C)CCCO)n[nH]1 88.9, N-H in N 107.2
  formed: C-N in C#Cc1nc(P(C)CN)n[nH]1 81.4, C-H in CCO 101.9

C#CCC#CCN + Br -> C#CCC#CCBr + N: ΔH -3.2 kcal/mol
  broken: C-N in C#CCC#CCN 73.8, Br-H in Br 87.2
  formed: C-Br in C#CCC#CCBr 57.0, N-H in N 107.2

COC(=O)c1cc(O)on1 + C -> COC(C)=O + Oc1ccno1: ΔH 1.2 kcal/mol
  broken: C-C in COC(=O)c1cc(O)on1 107.1, C-H in C 104.7
  formed: C-C in COC(C)=O 94.5, C-H in Oc1ccno1 116.1

O=C(CCO)CC1CC1 + Cl -> ClC1CC1 + CC(=O)CCO: ΔH 7.4 kcal/mol
  broken: C-C in O=C(CCO)CC1CC1 92.5, Cl-H in Cl 103.0
  formed: C-Cl in ClC1CC1 91.7, C-H in CC(=O)CCO 96.4